# Conformers, calculated (isolated molecules, atoms numbered as in the SMILES, hydrogens last, machine-learned potential, ±0.1 kcal/mol)

## O=CC[C@@H](CO)Cc1ccccc1

conformer: shape | relative energy (kcal/mol)
1: O1-C2-C3-C4 0°; C2-C3-C4-C5 84°; C3-C4-C5-O6 -48°; C4-C5-O6-H20 -43°; C3-C4-C7-C8 63°; hydrogen bond O6-H···O1 2.16 Å | 0.00
2: O1-C2-C3-C4 5°; C2-C3-C4-C5 70°; C3-C4-C5-O6 61°; C4-C5-O6-H20 -176°; C3-C4-C7-C8 63° | 0.57
3: O1-C2-C3-C4 4°; C2-C3-C4-C5 83°; C3-C4-C5-O6 -47°; C4-C5-O6-H20 -47°; C3-C4-C7-C8 178°; hydrogen bond O6-H···O1 2.22 Å | 0.80
4: O1-C2-C3-C4 -5°; C2-C3-C4-C5 164°; C3-C4-C5-O6 -59°; C4-C5-O6-H20 -171°; C3-C4-C7-C8 171° | 0.82
5: O1-C2-C3-C4 0°; C2-C3-C4-C5 -65°; C3-C4-C5-O6 -57°; C4-C5-O6-H20 176°; C3-C4-C7-C8 53° | 0.84

## O=[N+]([O-])[C@@H](CO)CB(O)O

1: O1-N2-C4-C5 50°; N2-C4-C5-O6 -74°; C4-C5-O6-H14 56°; N2-C4-C7-B8 57°; C4-C7-B8-O9 39°; hydrogen bond O6-H···O1 2.07 Å | 0.00
2: O1-N2-C4-C5 47°; N2-C4-C5-O6 -74°; C4-C5-O6-H14 56°; N2-C4-C7-B8 55°; C4-C7-B8-O9 38°; hydrogen bond O6-H···O1 2.06 Å | 2.09
3: O1-N2-C4-C5 56°; N2-C4-C5-O6 68°; C4-C5-O6-H14 -157°; N2-C4-C7-B8 169°; C4-C7-B8-O9 167° | 2.18
4: O1-N2-C4-C5 95°; N2-C4-C5-O6 164°; C4-C5-O6-H14 -83°; N2-C4-C7-B8 -62°; C4-C7-B8-O9 128°; hydrogen bond O6-H···O10 2.15 Å | 3.50
5: O1-N2-C4-C5 66°; N2-C4-C5-O6 62°; C4-C5-O6-H14 67°; N2-C4-C7-B8 168°; C4-C7-B8-O9 158° | 5.80

## O=[N+]([O-])[C@@H](CO)CCF

1: O1-N2-C4-C5 153°; N2-C4-C5-O6 76°; C4-C5-O6-H13 -67°; N2-C4-C7-C8 -177°; C4-C7-C8-F9 -55°; hydrogen bond O6-H···O3 2.19 Å | 0.00
2: O1-N2-C4-C5 -107°; N2-C4-C5-O6 -72°; C4-C5-O6-H13 49°; N2-C4-C7-C8 67°; C4-C7-C8-F9 60°; hydrogen bond O6-H···O3 2.11 Å | 1.25
3: O1-N2-C4-C5 -11°; N2-C4-C5-O6 70°; C4-C5-O6-H13 -71°; N2-C4-C7-C8 148°; C4-C7-C8-F9 59°; hydrogen bond O6-H···O1 2.16 Å | 1.63
4: O1-N2-C4-C5 137°; N2-C4-C5-O6 76°; C4-C5-O6-H13 -61°; N2-C4-C7-C8 63°; C4-C7-C8-F9 178°; hydrogen bond O6-H···O3 2.15 Å | 1.80
5: O1-N2-C4-C5 5°; N2-C4-C5-O6 -69°; C4-C5-O6-H13 72°; N2-C4-C7-C8 -77°; C4-C7-C8-F9 55°; hydrogen bond O6-H···O1 2.18 Å | 2.23

## O=[N+]([O-])[C@@H](CO)CS

1: O1-N2-C4-C5 157°; N2-C4-C5-O6 73°; C4-C5-O6-H12 -68°; N2-C4-C7-S8 171°; C4-C7-S8-H15 -74°; hydrogen bond O6-H···O3 2.15 Å | 0.00
2: O1-N2-C4-C5 72°; N2-C4-C5-O6 -73°; C4-C5-O6-H12 50°; N2-C4-C7-S8 66°; C4-C7-S8-H15 -75°; hydrogen bond O6-H···O1 2.14 Å | 0.60
3: O1-N2-C4-C5 3°; N2-C4-C5-O6 -68°; C4-C5-O6-H12 73°; N2-C4-C7-S8 -60°; C4-C7-S8-H15 -74°; hydrogen bond O6-H···O1 2.19 Å | 0.65
4: O1-N2-C4-C5 114°; N2-C4-C5-O6 73°; C4-C5-O6-H12 -55°; N2-C4-C7-S8 57°; C4-C7-S8-H15 66°; hydrogen bond O6-H···O3 2.15 Å | 0.70
5: O1-N2-C4-C5 -88°; N2-C4-C5-O6 -175°; C4-C5-O6-H12 178°; N2-C4-C7-S8 63°; C4-C7-S8-H15 -73° | 1.54

## O=[N+]([O-])C[C@@H](CO)CCl

1: O1-N2-C4-C5 51°; N2-C4-C5-C6 61°; C4-C5-C6-O7 63°; C5-C6-O7-H15 -166°; C4-C5-C8-Cl9 64° | 0.00
2: O1-N2-C4-C5 88°; N2-C4-C5-C6 -61°; C4-C5-C6-O7 79°; C5-C6-O7-H15 -83°; C4-C5-C8-Cl9 64°; hydrogen bond O7-H···O1 2.10 Å | 0.35
3: O1-N2-C4-C5 58°; N2-C4-C5-C6 62°; C4-C5-C6-O7 61°; C5-C6-O7-H15 -176°; C4-C5-C8-Cl9 173° | 0.42
4: O1-N2-C4-C5 64°; N2-C4-C5-C6 61°; C4-C5-C6-O7 -179°; C5-C6-O7-H15 170°; C4-C5-C8-Cl9 63° | 0.88
5: O1-N2-C4-C5 92°; N2-C4-C5-C6 -64°; C4-C5-C6-O7 76°; C5-C6-O7-H15 -83°; C4-C5-C8-Cl9 164°; hydrogen bond O7-H···O1 2.12 Å | 1.06

## O=[N+]([O-])C[C@@H](CO)Cc1ccccc1

1: O1-N2-C4-C5 -91°; N2-C4-C5-C6 -54°; C4-C5-C6-O7 -51°; C5-C6-O7-H20 83°; C4-C5-C8-C9 63°; hydrogen bond O7-H···O3 2.19 Å | 0.00
2: O1-N2-C4-C5 -111°; N2-C4-C5-C6 65°; C4-C5-C6-O7 64°; C5-C6-O7-H20 -164°; C4-C5-C8-C9 178° | 1.63
3: O1-N2-C4-C5 -59°; N2-C4-C5-C6 174°; C4-C5-C6-O7 -61°; C5-C6-O7-H20 176°; C4-C5-C8-C9 -67° | 1.95
4: O1-N2-C4-C5 85°; N2-C4-C5-C6 -62°; C4-C5-C6-O7 80°; C5-C6-O7-H20 -81°; C4-C5-C8-C9 63°; hydrogen bond O7-H···O1 2.07 Å | 1.95
5: O1-N2-C4-C5 -63°; N2-C4-C5-C6 168°; C4-C5-C6-O7 -59°; C5-C6-O7-H20 -66°; C4-C5-C8-C9 -64° | 2.04